# Calculated reaction enthalpies from bond strengths (isolated molecules, 298.15 K, bond dissociation enthalpies in kJ/mol, ±2 kJ/mol)

O=CC1CN(c2ccccc2)CCO1 + Br → Brc1ccccc1 + O=CC1CNCCO1
Broken: C-N in O=CC1CN(c2ccccc2)CCO1 400.3, Br-H in Br 364.7
Formed: C-Br in Brc1ccccc1 343.3, N-H in O=CC1CNCCO1 399.3
ΔH = 765.0 - 742.6 = 22.4 kJ/mol

O=CN1CCOC(C(=O)O)C1 + S → O=CN1CCOC(S)C1 + O=CO
Broken: C-C in O=CN1CCOC(C(=O)O)C1 370.4, S-H in S 380.5
Formed: C-S in O=CN1CCOC(S)C1 307.0, C-H in O=CO 411.6
ΔH = 750.9 - 718.6 = 32.3 kJ/mol

O=CN1CCOC(Cl)C1 + O → O=CN1CCOC(O)C1 + Cl
Broken: C-Cl in O=CN1CCOC(Cl)C1 355.8, O-H in O 496.4
Formed: C-O in O=CN1CCOC(O)C1 419.6, Cl-H in Cl 431.1
ΔH = 852.2 - 850.7 = 1.5 kJ/mol

O=CN1CCOC(F)C1 + C → CC(=O)N1CCOC(F)C1 + [H][H]
Broken: C-H in O=CN1CCOC(F)C1 397.6, C-H in C 438.0
Formed: C-C in CC(=O)N1CCOC(F)C1 366.4, H-H in [H][H] 435.4
ΔH = 835.6 - 801.8 = 33.8 kJ/mol

O=CN1CCOC(c2ccccc2)C1 + Cl → ClN1CCOC(c2ccccc2)C1 + C=O
Broken: N-C in O=CN1CCOC(c2ccccc2)C1 391.7, Cl-H in Cl 431.1
Formed: N-Cl in ClN1CCOC(c2ccccc2)C1 237.8, C-H in C=O 368.5
ΔH = 822.8 - 606.3 = 216.5 kJ/mol